## Geometry and vibrations, computed (gas phase, Å, at the energy minimum)

### N#CC[C@@H](C(=O)O)C(=O)NCCN, C7H11N3O3

Harmonic vibrations (cm^-1): 24, 41, 53, 65, 80, 113, 134, 195, 275, 278, 299, 311, 341, 354, 379, 410, 510, 546, 611, 632, 648, 678, 735, 796, 841, 845, 856, 896, 914, 950, 1029, 1034, 1059, 1120, 1146, 1171, 1225, 1235, 1245, 1298, 1306, 1319, 1358, 1380, 1399, 1410, 1415, 1473, 1484, 1496, 1600, 1677, 1728, 1808, 2296, 3036, 3056, 3066, 3081, 3096, 3123, 3153, 3506, 3568, 3590, 3761
Zero-point energy: 120.9 kcal/mol
Entropy at 298.15 K (vibrations below 60 cm^-1 counted as 60): 492.4 J/(mol K)
Rotational constants (GHz): 1.129, 0.581, 0.513

24
C7H11N3O3
H 2.003 -1.075 0.414
H 1.752 1.980 -1.844
O -1.109 2.002 1.317
N 0.351 0.932 -0.731
C -1.866 -1.418 0.754
O -2.927 0.876 1.949
C 1.543 0.949 -1.557
H 0.221 1.613 0.002
C -0.716 -1.657 1.626
C -1.852 1.065 1.166
H -2.654 0.097 -0.514
H 1.317 0.380 -2.457
C -1.768 -0.021 0.113
N 2.608 -1.025 -0.396
C -0.571 -0.032 -0.850
N 0.220 -1.778 2.295
C 2.757 0.346 -0.849
O -0.531 -0.935 -1.673
H -2.933 1.598 2.592
H 3.599 0.405 -1.541
H 2.178 -1.594 -1.114
H -2.782 -1.516 1.330
H -1.859 -2.153 -0.048
H 3.018 0.960 0.015

### N#CC[C@@H](CO)C(=O)NCBr, C6H9BrN2O2

Harmonic vibrations (cm^-1): 26, 43, 56, 71, 133, 169, 190, 245, 267, 280, 299, 358, 370, 406, 486, 610, 642, 672, 704, 745, 808, 880, 948, 967, 988, 1018, 1094, 1140, 1157, 1201, 1233, 1263, 1271, 1291, 1300, 1323, 1375, 1385, 1455, 1476, 1479, 1526, 1576, 1760, 2298, 3034, 3076, 3084, 3086, 3132, 3137, 3219, 3551, 3862
Zero-point energy: 97.4 kcal/mol
Entropy at 298.15 K (vibrations below 60 cm^-1 counted as 60): 469.6 J/(mol K)
Rotational constants (GHz): 1.461, 0.343, 0.338

20
C6H9BrN2O2
H -0.099 -1.243 -1.633
H 0.174 1.706 -0.886
Br -2.386 1.646 2.545
C 1.496 -0.726 -0.336
H 0.196 0.012 1.620
O 1.835 0.331 0.561
C -1.043 -0.535 0.095
H 2.773 0.289 0.752
H 2.208 -0.764 -1.163
C 1.022 1.018 -2.658
H -1.406 -0.483 3.361
N -0.724 -0.350 1.412
O -2.179 -0.732 -0.287
C 0.017 0.901 -1.603
H 1.509 -1.687 0.182
C 0.110 -0.465 -0.899
H -2.621 -0.783 2.069
N 1.845 1.064 -3.469
H -0.975 1.015 -2.035
C -1.752 -0.215 2.372

### N#CCNC(=O)[C@@H](C=O)CBr, C6H7BrN2O2

Harmonic vibrations (cm^-1): 27, 41, 59, 77, 115, 144, 184, 234, 252, 293, 331, 339, 385, 547, 582, 615, 658, 706, 740, 829, 859, 917, 1000, 1023, 1063, 1085, 1140, 1189, 1213, 1262, 1280, 1312, 1342, 1390, 1422, 1465, 1491, 1569, 1756, 1764, 2298, 2984, 3058, 3093, 3118, 3147, 3198, 3559
Zero-point energy: 81.7 kcal/mol
Entropy at 298.15 K (vibrations below 60 cm^-1 counted as 60): 466.4 J/(mol K)
Rotational constants (GHz): 1.972, 0.314, 0.293

18
C6H7BrN2O2
C -0.742 -0.085 -3.063
C -0.258 1.541 1.182
C 0.569 -0.422 -2.482
C 0.177 -0.584 -0.104
Br -0.073 0.046 4.072
H -1.096 1.778 1.854
H -0.048 -1.724 2.326
H 1.345 0.210 1.486
O 0.190 2.373 0.429
C -0.414 -0.706 2.312
N -1.769 0.203 -3.507
C 0.281 0.122 1.254
H -1.492 -0.715 2.179
H 0.665 -1.504 -2.450
H 0.906 1.079 -1.009
O -0.323 -1.685 -0.213
H 1.351 -0.018 -3.121
N 0.731 0.093 -1.143